Distorted molecules, calculated positions (Å), relaxed positions (Å), forces (eV/Å, ±0.009) and work on the way back, half of force times distance (eV). Atoms in the order of the SMILES, hydrogens last

C=C(C)C(F)F

atom x y z x0 y0 z0 Fx Fy Fz work
C1 -0.884 0.816 1.002 -0.884 0.816 1.002 -0.430 2.507 -0.317 0.000
C2 -0.127 0.148 0.132 -0.127 0.148 0.132 -0.032 0.170 -0.010 0.000
C3 0.525 0.751 -1.072 0.525 0.751 -1.072 -0.011 0.000 -0.041 0.000
C4 0.102 -1.311 0.354 0.102 -1.311 0.354 -0.003 -0.016 -0.012 0.000
F5 1.434 -1.570 0.473 1.434 -1.570 0.473 -0.004 0.012 0.004 0.000
F6 -0.329 -2.027 -0.722 -0.329 -2.027 -0.722 -0.003 0.013 0.015 0.000
H7 -1.095 1.979 0.870 -1.076 1.872 0.882 0.500 -2.746 0.308 0.154
H8 -1.327 0.321 1.855 -1.327 0.321 1.855 -0.030 0.088 0.009 0.000
H9 0.289 1.810 -1.145 0.289 1.810 -1.145 0.002 -0.023 0.013 0.000
H10 0.186 0.251 -1.979 0.186 0.251 -1.979 0.008 0.008 0.013 0.000
H11 1.607 0.633 -1.021 1.607 0.633 -1.021 0.011 -0.004 0.003 0.000
H12 -0.399 -1.696 1.240 -0.399 -1.696 1.240 -0.008 -0.008 0.015 0.000

Sum of the work: 0.154 eV. Energy above the relaxed shape: 0.168 eV

O=[N+]([O-])c1ccc([C@H]2[C@H]3[C@@H]2[C@@H]3[N+](=O)[O-])cc1

atom x y z x0 y0 z0 Fx Fy Fz work
O1 -3.536 0.502 3.654 -3.596 0.540 3.607 -0.920 2.151 0.527 0.056
N2 -2.991 -0.481 3.263 -3.027 -0.482 3.255 0.432 -1.813 0.204 -0.008
O3 -3.302 -1.613 3.613 -3.321 -1.608 3.623 -0.003 -0.404 -0.054 -0.001
C4 -1.875 -0.355 2.359 -1.904 -0.345 2.317 -0.298 2.101 -1.451 0.045
C5 -1.558 0.991 1.853 -1.536 0.921 1.897 -0.958 -5.134 2.109 0.216
C6 -0.529 1.029 1.018 -0.474 1.041 1.009 3.063 1.629 -2.458 0.105
C7 0.213 -0.111 0.576 0.202 -0.089 0.550 -1.805 -0.116 1.135 -0.006
C8 1.363 0.035 -0.339 1.353 0.032 -0.393 0.331 0.140 -1.059 0.027
C9 1.226 -0.446 -1.733 1.161 -0.469 -1.790 -3.429 -2.265 -2.014 0.195
C10 1.303 1.029 -1.472 1.245 0.992 -1.532 -1.441 0.856 -0.165 0.031
C11 2.193 0.364 -2.445 2.235 0.337 -2.427 4.443 -0.402 2.355 0.120
N12 2.006 0.601 -3.819 2.053 0.600 -3.869 7.662 -0.023 -3.149 0.259
O13 3.110 0.655 -4.572 3.071 0.659 -4.538 -2.507 -0.281 2.978 0.099
O14 0.984 0.728 -4.317 0.914 0.738 -4.288 -5.886 0.581 -1.469 0.188
C15 -0.244 -1.374 1.039 -0.192 -1.350 1.001 3.634 -0.513 -2.982 0.145
C16 -1.306 -1.511 1.873 -1.251 -1.490 1.887 0.639 2.730 0.188 0.048
H17 -2.069 1.786 2.255 -2.072 1.783 2.261 -0.986 1.714 0.561 0.001
H18 -0.206 2.050 0.677 -0.169 2.022 0.675 -0.185 -1.186 0.155 0.013
H19 2.346 -0.132 0.030 2.330 -0.110 0.065 0.665 -0.027 0.878 0.010
H20 0.371 -1.018 -2.292 0.385 -1.054 -2.246 1.706 1.258 1.519 0.024
H21 0.509 1.740 -1.736 0.549 1.779 -1.757 0.574 -0.409 0.298 0.000
H22 3.331 0.229 -2.261 3.287 0.238 -2.197 -2.043 0.416 -0.258 0.039
H23 0.377 -2.285 0.631 0.329 -2.229 0.649 -1.532 1.657 1.036 0.092
H24 -1.515 -2.427 2.239 -1.573 -2.455 2.243 -1.157 -2.661 1.114 0.073

Sum of the work: 1.769 eV. Energy above the relaxed shape: 1.815 eV